Reaction energies (computed, isolated molecules, 298.15 K, from a machine-learned potential, ±0.6 kcal/mol)

reaction: heat of reaction (kcal/mol); Gibbs energy of reaction (kcal/mol)
O=CCOC(=O)CC=O + hydroxylamine (NO) -> O=CCOC(=O)CC=NO + water (O): -14.5; -12.7
O=CCOC(=O)CC=O + hydroxylamine (NO) -> O=CCC(=O)OCC=NO + water (O): -13.0; -11.8
O=CCOC(=O)CC=O + methane (C) -> CC(=O)OCC=O + acetaldehyde (CC=O): -0.5; -2.9
O=CCOC(=O)CC=O + hydrogen peroxide (OO) -> O=CCC(=O)OCC(=O)O + water (O): -88.2; -86.8
O=CCOC(=O)CC=O + chlorine (ClCl) -> O=CCC(=O)OC(Cl)C=O + hydrogen chloride (Cl): -25.6; -25.3
O=CCOC(=O)CC=O + methanol (CO) -> COC(O)COC(=O)CC=O: -14.3; -1.3
O=CCOC(=O)CC=O + hydrogen ([H][H]) -> O=CCOC(=O)CCO: -21.4; -11.4
O=CCOC(=O)CC=O + water (O) -> O=CCC(=O)O + O=CCO: 1.2; -0.4
CCOC(=S)CBr + methane (C) -> bromoethane (CCBr) + CCOC=S: 5.0; 3.1
CCOC(=S)CBr + ammonia (N) -> CCOC(=S)CN + hydrogen bromide (Br): 2.9; 3.3
CCOC(=S)CBr + chlorine (ClCl) -> S=C(CBr)OCCCl + hydrogen chloride (Cl): -26.3; -25.6
CCOC(=S)CBr + methane (C) -> ethane (CC) + COC(=S)CBr: 5.9; 5.1
CCOC(=S)CBr + hydrogen chloride (Cl) -> CCOC(=S)CCl + hydrogen bromide (Br): 2.9; 2.8
CCOC(=S)CBr + chlorine (ClCl) -> CCOC(=S)C(Cl)Br + hydrogen chloride (Cl): -24.1; -23.4
CN(C)C1CCNN1C + chlorine (ClCl) -> CN(CCl)C1CCNN1C + hydrogen chloride (Cl): -35.3; -34.9
CN(C)C1CCNN1C + chlorine (ClCl) -> CN(C)C1(Cl)CCNN1C + hydrogen chloride (Cl): -35.4; -34.8
N#CCNCO + chlorine (ClCl) -> N#CCNC(O)Cl + hydrogen chloride (Cl): -33.5; -33.0
N#CCNCO + methane (C) -> acetonitrile (CC#N) + CNCO: 1.3; -0.1
N#CCNCO -> N#CCNC=O + hydrogen ([H][H]): 4.0; -5.0
N#CCNCO + methane (C) -> hydrogen cyanide (C#N) + CCNCO: 7.6; 6.9
N#CCNCO + water (O) -> NC(=O)CNCO: -21.0; -9.5
N#CCNCO + chlorine (ClCl) -> N#CC(Cl)NCO + hydrogen chloride (Cl): -27.9; -27.4
CCOC1(F)CC1 + chlorine (ClCl) -> CC(Cl)OC1(F)CC1 + hydrogen chloride (Cl): -32.5; -31.5
CCOC1(F)CC1 + hydrogen ([H][H]) -> CCOC(C)(C)F: -46.3; -38.2
CCOC1(F)CC1 + hydrogen ([H][H]) -> CCOC(F)CC: -42.0; -34.4
CCOC1(F)CC1 + chlorine (ClCl) -> FC1(OCCCl)CC1 + hydrogen chloride (Cl): -26.9; -26.4
CCOC1(F)CC1 + methane (C) -> ethane (CC) + COC1(F)CC1: 5.8; 5.1